Bonds broken and formed, calculated (gas phase, 298.15 K, bond dissociation enthalpies in kJ/mol, ±2 kJ/mol)

C=Cc1cncc(C(F)(F)F)c1 + Br → C=CBr + FC(F)(F)c1cccnc1
Broken: C-C in C=Cc1cncc(C(F)(F)F)c1 489.9, Br-H in Br 364.7
Formed: C-Br in C=CBr 333.9, C-H in FC(F)(F)c1cccnc1 476.4
ΔH = 854.6 - 810.3 = 44.3 kJ/mol

FCN=C=S + N → NCN=C=S + F
Broken: C-F in FCN=C=S 429.9, N-H in N 448.6
Formed: C-N in NCN=C=S 331.4, F-H in F 570.3
ΔH = 878.5 - 901.7 = -23.2 kJ/mol